Tautomeric equilibria (calculated, isolated molecules, 298.15 K, machine-learned potential, ±0.02 eV)

| tautomer A | tautomer B | ΔH (A to B) (eV) | ΔG (A to B) (eV) | B at equilibrium (%) |
| --- | --- | --- | --- | --- |
| C=CCC(=O)c1cccc(OC)c1 | CC=CC(=O)c1cccc(OC)c1 | -0.159 | -0.162 | >99 |
| C=CCC(=O)c1cccc(OC)c1 | C=CC=C(O)c1cccc(OC)c1 | 0.274 | 0.287 | <1 |